## Calculated conformers (isolated molecules, atoms numbered as in the SMILES, hydrogens last, from a machine-learned potential, ±0.1 kcal/mol)

### N=C(CN)OCCCO

| conformer | shape | energy above the lowest (kcal/mol) |
| --- | --- | --- |
| 1 | N1-C2-C3-N4 -10°; C2-C3-N4-H13 -85°; N1-C2-O5-C6 -1°; C2-O5-C6-C7 -76°; O5-C6-C7-C8 139°; hydrogen bond N1-H···N4 2.26 Å; hydrogen bond O9-H···N1 1.96 Å | 0.00 |
| 2 | N1-C2-C3-N4 11°; C2-C3-N4-H13 -158°; N1-C2-O5-C6 8°; C2-O5-C6-C7 -101°; O5-C6-C7-C8 90°; hydrogen bond N1-H···N4 2.25 Å; hydrogen bond O9-H···N1 1.92 Å | 0.02 |
| 3 | N1-C2-C3-N4 -10°; C2-C3-N4-H13 158°; N1-C2-O5-C6 -3°; C2-O5-C6-C7 -76°; O5-C6-C7-C8 -40°; hydrogen bond N1-H···N4 2.27 Å | 1.60 |
| 4 | N1-C2-C3-N4 -9°; C2-C3-N4-H13 -81°; N1-C2-O5-C6 0°; C2-O5-C6-C7 -178°; O5-C6-C7-C8 -62°; hydrogen bond N1-H···N4 2.28 Å | 1.73 |

### N=C(CN)OCCN

| conformer | shape | energy above the lowest (kcal/mol) |
| --- | --- | --- |
| 1 | N1-C2-C3-N4 -10°; C2-C3-N4-H12 -82°; N1-C2-O5-C6 -1°; C2-O5-C6-C7 178°; O5-C6-C7-N8 -62°; hydrogen bond N1-H···N4 2.28 Å | 0.00 |
| 2 | N1-C2-C3-N4 9°; C2-C3-N4-H12 -161°; N1-C2-O5-C6 -1°; C2-O5-C6-C7 179°; O5-C6-C7-N8 63°; hydrogen bond N1-H···N4 2.28 Å | 0.02 |
| 3 | N1-C2-C3-N4 9°; C2-C3-N4-H12 -159°; N1-C2-O5-C6 2°; C2-O5-C6-C7 178°; O5-C6-C7-N8 -65°; hydrogen bond N1-H···N4 2.28 Å | 0.04 |
| 4 | N1-C2-C3-N4 10°; C2-C3-N4-H12 -159°; N1-C2-O5-C6 1°; C2-O5-C6-C7 -85°; O5-C6-C7-N8 -63°; hydrogen bond N1-H···N4 2.27 Å | 0.55 |
| 5 | N1-C2-C3-N4 -10°; C2-C3-N4-H12 -83°; N1-C2-O5-C6 -1°; C2-O5-C6-C7 -84°; O5-C6-C7-N8 -60°; hydrogen bond N1-H···N4 2.27 Å | 0.57 |

### N=C(CN)OCOC(F)(F)F

| conformer | shape | energy above the lowest (kcal/mol) |
| --- | --- | --- |
| 1 | N1-C2-C3-N4 8°; C2-C3-N4-H15 86°; N1-C2-O5-C6 -5°; C2-O5-C6-O7 -79°; O5-C6-O7-C8 -70°; hydrogen bond N1-H···N4 2.28 Å | 0.00 |
| 2 | N1-C2-C3-N4 -9°; C2-C3-N4-H15 154°; N1-C2-O5-C6 -2°; C2-O5-C6-O7 180°; O5-C6-O7-C8 90°; hydrogen bond N1-H···N4 2.29 Å | 0.55 |
| 3 | N1-C2-C3-N4 -10°; C2-C3-N4-H15 153°; N1-C2-O5-C6 -7°; C2-O5-C6-O7 -83°; O5-C6-O7-C8 169°; hydrogen bond N1-H···N4 2.29 Å | 1.31 |
| 4 | N1-C2-C3-N4 0°; C2-C3-N4-H15 -61°; N1-C2-O5-C6 0°; C2-O5-C6-O7 177°; O5-C6-O7-C8 92° | 1.38 |
| 5 | N1-C2-C3-N4 -8°; C2-C3-N4-H15 156°; N1-C2-O5-C6 3°; C2-O5-C6-O7 83°; O5-C6-O7-C8 168°; hydrogen bond N1-H···N4 2.29 Å | 1.48 |

### N=C(CN)OC[N+](=O)[O-]

| conformer | shape | energy above the lowest (kcal/mol) |
| --- | --- | --- |
| 1 | N1-C2-C3-N4 -8°; C2-C3-N4-H13 -84°; N1-C2-O5-C6 4°; C2-O5-C6-N7 78°; O5-C6-N7-O8 3°; hydrogen bond N1-H···N4 2.30 Å | 0.00 |
| 2 | N1-C2-C3-N4 -10°; C2-C3-N4-H13 -86°; N1-C2-O5-C6 -6°; C2-O5-C6-N7 -77°; O5-C6-N7-O8 178° | 0.15 |
| 3 | N1-C2-C3-N4 114°; C2-C3-N4-H13 -57°; N1-C2-O5-C6 -7°; C2-O5-C6-N7 -77°; O5-C6-N7-O8 178° | 1.81 |

### N=C(CN)OCc1cccs1

| conformer | shape | energy above the lowest (kcal/mol) |
| --- | --- | --- |
| 1 | N1-C2-C3-N4 8°; C2-C3-N4-H15 85°; N1-C2-O5-C6 1°; C2-O5-C6-C7 179°; O5-C6-C7-C8 -110°; hydrogen bond N1-H···N4 2.28 Å | 0.00 |
| 2 | N1-C2-C3-N4 0°; C2-C3-N4-H15 61°; N1-C2-O5-C6 -3°; C2-O5-C6-C7 -84°; O5-C6-C7-C8 94° | 0.25 |
| 3 | N1-C2-C3-N4 -10°; C2-C3-N4-H15 158°; N1-C2-O5-C6 -1°; C2-O5-C6-C7 179°; O5-C6-C7-C8 -28°; hydrogen bond N1-H···N4 2.28 Å | 1.12 |
| 4 | N1-C2-C3-N4 -129°; C2-C3-N4-H15 59°; N1-C2-O5-C6 -3°; C2-O5-C6-C7 -83°; O5-C6-C7-C8 98° | 1.49 |

### N=C(CO)OC[C@H]1CO1

| conformer | shape | energy above the lowest (kcal/mol) |
| --- | --- | --- |
| 1 | N1-C2-C3-O4 -7°; C2-C3-O4-H13 -79°; N1-C2-O5-C6 0°; C2-O5-C6-C7 177°; O5-C6-C7-C8 -151° | 0.00 |
| 2 | N1-C2-C3-O4 -3°; C2-C3-O4-H13 2°; N1-C2-O5-C6 -10°; C2-O5-C6-C7 79°; O5-C6-C7-C8 -161°; hydrogen bond N1-H···O9 2.12 Å; hydrogen bond O4-H···N1 2.03 Å | 0.13 |
| 3 | N1-C2-C3-O4 1°; C2-C3-O4-H13 -177°; N1-C2-O5-C6 1°; C2-O5-C6-C7 -179°; O5-C6-C7-C8 -151°; hydrogen bond N1-H···O4 2.21 Å | 0.29 |
| 4 | N1-C2-C3-O4 -6°; C2-C3-O4-H13 -80°; N1-C2-O5-C6 -2°; C2-O5-C6-C7 -87°; O5-C6-C7-C8 102° | 0.31 |
| 5 | N1-C2-C3-O4 -1°; C2-C3-O4-H13 177°; N1-C2-O5-C6 1°; C2-O5-C6-C7 179°; O5-C6-C7-C8 95°; hydrogen bond N1-H···O4 2.21 Å | 0.86 |